## Conformers, computed (isolated molecules, atoms numbered as in the SMILES, hydrogens last, from a machine-learned potential, ±0.1 kcal/mol)

### COC/C(C)=C/C(N)=O

conformer	shape	energy above the lowest (kcal/mol)
1	C1-O2-C3-C4 180°; O2-C3-C4-C5 -176°; C4-C6-C7-N8 -171°; C6-C7-N8-H19 14°	0.00
2	C1-O2-C3-C4 81°; O2-C3-C4-C5 -170°; C4-C6-C7-N8 -168°; C6-C7-N8-H19 14°	0.35
3	C1-O2-C3-C4 -68°; O2-C3-C4-C5 -51°; C4-C6-C7-N8 -167°; C6-C7-N8-H19 14°	0.74
4	C1-O2-C3-C4 175°; O2-C3-C4-C5 -54°; C4-C6-C7-N8 174°; C6-C7-N8-H19 -173°	1.21
5	C1-O2-C3-C4 -68°; O2-C3-C4-C5 -56°; C4-C6-C7-N8 -41°; C6-C7-N8-H19 -17°	2.07

### COC/C(C)=C\C(N)=O

conformer	shape	energy above the lowest (kcal/mol)
1	C1-O2-C3-C4 -179°; O2-C3-C4-C5 4°; C4-C6-C7-N8 179°; C6-C7-N8-H19 -175°	0.00
2	C1-O2-C3-C4 177°; O2-C3-C4-C5 -96°; C4-C6-C7-N8 -34°; C6-C7-N8-H19 -172°; hydrogen bond N8-H···O2 2.06 Å	0.36
3	C1-O2-C3-C4 -63°; O2-C3-C4-C5 111°; C4-C6-C7-N8 28°; C6-C7-N8-H19 12°; hydrogen bond N8-H···O2 1.93 Å	0.66
4	C1-O2-C3-C4 -76°; O2-C3-C4-C5 -63°; C4-C6-C7-N8 168°; C6-C7-N8-H19 -13°	0.77

### COC/C(C)=C/[C@H]1CO1

conformer	shape	energy above the lowest (kcal/mol)
1	C1-O2-C3-C4 68°; O2-C3-C4-C5 55°; C4-C6-C7-C8 151°	0.00
2	C1-O2-C3-C4 -179°; O2-C3-C4-C5 57°; C4-C6-C7-C8 149°	0.65
3	C1-O2-C3-C4 -68°; O2-C3-C4-C5 -55°; C4-C6-C7-C8 84°	1.76
4	C1-O2-C3-C4 67°; O2-C3-C4-C5 54°; C4-C6-C7-C8 -129°	2.13
5	C1-O2-C3-C4 179°; O2-C3-C4-C5 -180°; C4-C6-C7-C8 87°	2.59

### COC/C(C)=C\CN

conformer	shape	energy above the lowest (kcal/mol)
1	C1-O2-C3-C4 -69°; O2-C3-C4-C5 -58°; C4-C6-C7-N8 -123°; C6-C7-N8-H20 66°	0.00
2	C1-O2-C3-C4 -71°; O2-C3-C4-C5 -63°; C4-C6-C7-N8 119°; C6-C7-N8-H20 177°	0.15
3	C1-O2-C3-C4 -70°; O2-C3-C4-C5 -61°; C4-C6-C7-N8 110°; C6-C7-N8-H20 -54°	0.17
4	C1-O2-C3-C4 175°; O2-C3-C4-C5 -60°; C4-C6-C7-N8 -122°; C6-C7-N8-H20 66°	0.37
5	C1-O2-C3-C4 176°; O2-C3-C4-C5 -67°; C4-C6-C7-N8 118°; C6-C7-N8-H20 177°	0.57

### COC/C(C)=C\N

conformer	shape	energy above the lowest (kcal/mol)
1	C1-O2-C3-C4 65°; O2-C3-C4-C5 -134°; C4-C6-N7-H17 -157°; hydrogen bond N7-H···O2 2.13 Å	0.00
2	C1-O2-C3-C4 179°; O2-C3-C4-C5 126°; C4-C6-N7-H17 32°; hydrogen bond N7-H···O2 2.16 Å	0.74
3	C1-O2-C3-C4 67°; O2-C3-C4-C5 66°; C4-C6-N7-H17 -151°	1.23
4	C1-O2-C3-C4 -68°; O2-C3-C4-C5 -62°; C4-C6-N7-H17 -151°	1.32
5	C1-O2-C3-C4 176°; O2-C3-C4-C5 -64°; C4-C6-N7-H17 -27°	1.78

### COC/C(C)=C/P(C)C

conformer	shape	energy above the lowest (kcal/mol)
1	C1-O2-C3-C4 179°; O2-C3-C4-C5 179°; C4-C6-P7-C8 -131°	0.00
2	C1-O2-C3-C4 -66°; O2-C3-C4-C5 -54°; C4-C6-P7-C8 -91°	0.15
3	C1-O2-C3-C4 -68°; O2-C3-C4-C5 -55°; C4-C6-P7-C8 85°	0.20
4	C1-O2-C3-C4 177°; O2-C3-C4-C5 -54°; C4-C6-P7-C8 -133°	0.22
5	C1-O2-C3-C4 -176°; O2-C3-C4-C5 55°; C4-C6-P7-C8 -85°	0.66